# Proton affinities (calculated, gas phase, 298.15 K, from a machine-learned potential, ±0.02 eV)

## Sc1ccc(Cc2ccccc2)s1

{"ion_formed": "[SH2+]c1ccc(Cc2ccccc2)s1", "atom": "S", "proton_affinity_ev": 8.287}

## NCCOC(=O)c1cccc(C(N)=O)c1

{"ion_formed": "NC(=O)c1cccc(C(=O)OCC[NH3+])c1", "atom": "N", "proton_affinity_ev": 9.818}
{"ion_formed": "NCCOC(=O)c1cccc(C(N)=[OH+])c1", "atom": "O", "proton_affinity_ev": 9.358}

## CP(C)COC(=N)CBr

{"ion_formed": "C[PH+](C)COC(=N)CBr", "atom": "P", "proton_affinity_ev": 9.813}
{"ion_formed": "CP(C)COC(=[NH2+])CBr", "atom": "N", "proton_affinity_ev": 9.717}
{"ion_formed": "CP(C)C[OH+]C(=N)CBr", "atom": "O", "proton_affinity_ev": 7.935}

## CCOC1CNC2CCCCNCC21

{"ion_formed": "CCOC1CNC2CCCC[NH2+]CC21", "atom": "N", "proton_affinity_ev": 10.672}
{"ion_formed": "CCOC1C[NH2+]C2CCCCNCC21", "atom": "N", "proton_affinity_ev": 10.452}

## OOCCCl

{"ion_formed": "O[OH+]CCCl", "atom": "O", "proton_affinity_ev": 7.727}
{"ion_formed": "[OH2+]OCCCl", "atom": "O", "proton_affinity_ev": 7.663}

## CC(=O)Oc1cccc(NC(=O)CS(C)(=O)=O)c1

{"ion_formed": "CC(=O)Oc1cccc(NC(=[OH+])CS(C)(=O)=O)c1", "atom": "O", "proton_affinity_ev": 9.274}
{"ion_formed": "CC(=O)Oc1cccc(NC(=O)CS(C)(=O)=[OH+])c1", "atom": "O", "proton_affinity_ev": 9.073}
{"ion_formed": "CC(=[OH+])Oc1cccc(NC(=O)CS(C)(=O)=O)c1", "atom": "O", "proton_affinity_ev": 8.905}
{"ion_formed": "CC(=O)[OH+]c1cccc(NC(=O)CS(C)(=O)=O)c1", "atom": "O", "proton_affinity_ev": 7.997}

## CSc1ccc2c(C(=O)O)c[nH]c2c1

{"ion_formed": "CSc1ccc2c(C(O)=[OH+])c[nH]c2c1", "atom": "O", "proton_affinity_ev": 9.086}
{"ion_formed": "C[SH+]c1ccc2c(C(=O)O)c[nH]c2c1", "atom": "S", "proton_affinity_ev": 8.927}

## COCCCCS(C)(=O)=O

{"ion_formed": "C[OH+]CCCCS(C)(=O)=O", "atom": "O", "proton_affinity_ev": 9.406}

## COC(CCC(=O)O)=NCB(O)O

{"ion_formed": "COC(CCC(=O)O)=[NH+]CB(O)O", "atom": "N", "proton_affinity_ev": 10.217}
{"ion_formed": "C[OH+]C(CCC(=O)O)=NCB(O)O", "atom": "O", "proton_affinity_ev": 8.982}
{"ion_formed": "COC(CCC(O)=[OH+])=NCB(O)O", "atom": "O", "proton_affinity_ev": 8.325}

## C#CCOC(=O)CCc1ccccc1

{"ion_formed": "C#CCOC(=[OH+])CCc1ccccc1", "atom": "O", "proton_affinity_ev": 8.943}
{"ion_formed": "C#CC[OH+]C(=O)CCc1ccccc1", "atom": "O", "proton_affinity_ev": 8.233}

## CC(C)c1cc(C(C)(C)C)no1

{"ion_formed": "CC(C)c1cc(C(C)(C)C)[nH+]o1", "atom": "N", "proton_affinity_ev": 9.506}

## COC(=O)c1cccc(C(=O)CC(C)C)c1

{"ion_formed": "COC(=O)c1cccc(C(=[OH+])CC(C)C)c1", "atom": "O", "proton_affinity_ev": 9.004}
{"ion_formed": "COC(=[OH+])c1cccc(C(=O)CC(C)C)c1", "atom": "O", "proton_affinity_ev": 8.776}
{"ion_formed": "C[OH+]C(=O)c1cccc(C(=O)CC(C)C)c1", "atom": "O", "proton_affinity_ev": 7.815}